Computed electron affinities of radicals (isolated molecules, 298.15 K, ±0.5 kcal/mol)

{"radical": "CN(C)c1cccc(C=CCC[NH])c1", "anion": "CN(C)c1cccc(C=CCC[NH-])c1", "electron_affinity_kcal_per_mol": 27.8}
{"radical": "CC(=O)C1CCCCC1[NH]", "anion": "CC(=O)C1CCCCC1[NH-]", "electron_affinity_kcal_per_mol": 28.4}
{"radical": "CC(=O)[C]1CCCCC1N", "anion": "CC(=O)[C-]1CCCCC1N", "electron_affinity_kcal_per_mol": 39.0}
{"radical": "[CH2]C(=O)C1CCCCC1N", "anion": "[CH2-]C(=O)C1CCCCC1N", "electron_affinity_kcal_per_mol": 46.4}
{"radical": "NCCC=CCC[O]", "anion": "NCCC=CCC[O-]", "electron_affinity_kcal_per_mol": 51.8}
{"radical": "[CH2]C(=O)OCNCO", "anion": "[CH2-]C(=O)OCNCO", "electron_affinity_kcal_per_mol": 52.6}
{"radical": "CC(=O)OCNC[O]", "anion": "CC(=O)OCNC[O-]", "electron_affinity_kcal_per_mol": 53.1}
{"radical": "C#CC(NC(=O)c1ccccc1)OC([CH2])=O", "anion": "C#CC(NC(=O)c1ccccc1)OC([CH2-])=O", "electron_affinity_kcal_per_mol": 56.5}
{"radical": "C#CC([N]C(=O)c1ccccc1)OC(C)=O", "anion": "C#CC([N-]C(=O)c1ccccc1)OC(C)=O", "electron_affinity_kcal_per_mol": 81.8}
{"radical": "[C]#CC(NC(=O)c1ccccc1)OC(C)=O", "anion": "[C-]#CC(NC(=O)c1ccccc1)OC(C)=O", "electron_affinity_kcal_per_mol": 83.7}